# Calculated bond lengths and angles of CC(=O)OC[C@](O)(C#N)OC(F)(F)F (gas phase, atoms numbered as in the SMILES, hydrogens last)

bond	length (Å)
C1-C2	1.492
C2=O3	1.207
C2-O4	1.350
O4-C5	1.421
C5-C6	1.529
C6-O7	1.370
C6-C8	1.484
C8#N9	1.155
C6-O10	1.432
O10-C11	1.359
C11-F12	1.327
C11-F13	1.321
C11-F14	1.326

angle	value (degrees)
C1-C2-O3	126.0
C1-C2-O4	111.0
O3-C2-O4	123.0
C2-O4-C5	116.1
O4-C5-C6	111.4
C5-C6-O7	114.0
C5-C6-C8	110.0
C5-C6-O10	101.6
O7-C6-C8	108.0
O7-C6-O10	113.5
C8-C6-O10	109.5
C6-C8-N9	175.8
C6-O10-C11	118.3
O10-C11-F12	112.0